## Geometry, computed (isolated molecules, Å, at the energy minimum)

41
C14H23F2NO
C -0.7134 2.5691 0.5376
H 1.2426 -3.0553 0.9554
C 2.0542 1.3964 -1.5343
H 2.2187 4.0266 0.3316
C 0.7351 2.4220 0.1119
F -0.2775 2.4389 2.8570
C -0.3627 -4.3053 0.1160
C 0.1552 -3.1576 0.9893
H -0.0984 -3.3482 2.0321
C -0.5833 -1.8842 0.4956
H -2.2812 1.0665 0.1887
C -1.6307 -2.3910 -0.5157
H -0.2935 -5.2744 0.6075
H -0.9489 0.0509 -1.4709
H -1.1000 0.6359 1.4069
C 0.6085 1.5076 -1.0942
C 1.6295 3.5187 -0.4318
H 2.6019 0.7134 -0.8805
H 2.1756 1.0559 -2.5602
C 0.3697 -0.8407 -0.0878
H 0.0837 2.0830 -1.8663
H -1.2346 -2.2837 -1.5269
H -1.2377 3.2143 -0.1727
H 1.2708 1.8747 0.8962
C -1.7930 -3.8769 -0.1999
H 3.4705 2.8494 -1.1101
F -2.2327 3.1856 2.2276
H -0.5404 4.1972 1.9774
N 2.5057 2.8061 -1.3987
C -1.2222 1.1100 0.4333
H -1.0899 -1.4294 1.3467
H 0.2067 -4.3613 -0.8147
H 1.5769 -2.1564 -0.8790
H -2.4203 -4.0098 0.6848
H 1.0689 -0.5332 0.7031
H -2.5652 -1.8340 -0.4596
C -0.3373 0.3904 -0.6347
H 1.0366 4.2738 -0.9566
O 1.1044 -1.3798 -1.1863
C -0.9101 3.1747 1.8987
H -2.2424 -4.4399 -1.0166

Structure: O[C@H](C1CCCC1)[C@H]1C[C@@H](C(F)F)[C@@H]2CNC[C@@H]12

40
C15H22N2O
H 1.9755 -1.4742 -0.2176
H 1.7892 -0.5776 2.9351
H -2.0628 0.0777 1.4184
H -0.3737 3.8476 -0.7481
H 1.2665 4.3083 -4.4826
H -0.0964 -0.4505 -3.1050
N 0.4376 4.2331 -2.6026
H -3.1416 -2.6647 1.6560
H -3.4671 -1.2689 2.6593
C -0.2952 1.1208 -0.6146
C 1.8385 -0.6149 -2.1738
H 1.7288 0.9989 0.0517
H 2.7348 0.0020 -2.0733
H 0.3634 -1.9145 3.7255
C -0.5170 -1.4704 3.2589
H -0.7479 -0.5363 3.7819
C 0.9416 3.6517 -3.6864
C 0.6037 -0.0200 1.4872
C -2.6678 -1.8580 2.2123
H -1.0616 0.4313 -0.9757
C 1.2490 -0.9019 -0.7966
H -0.7693 1.7448 0.1462
C 0.1450 2.0141 -1.7366
H -1.9232 -1.2167 0.2438
C -1.7212 -2.4078 3.2949
H -2.1888 -2.4619 4.2761
C 0.0446 3.3943 -1.6402
H 0.1911 0.8736 1.9779
C -0.3426 -1.1813 1.7641
H 0.0670 -2.0804 1.2948
C 0.8622 0.3309 0.0169
H 0.3662 -1.5378 -0.9229
O 1.8970 -0.2934 2.0259
H -1.3959 -3.4152 3.0320
C 0.8751 0.0508 -3.1630
H 1.2445 -0.0620 -4.1799
C -1.7910 -0.9728 1.2965
N 1.0890 2.3439 -3.9022
C 0.6917 1.5201 -2.9270
H 2.1611 -1.5628 -2.6072

Structure: O[C@H](C1CCCC1)[C@H]1CCCc2ncncc2C1

40
C15H22N2O
H 0.2638 2.8563 3.1810
H -1.3108 -2.5199 -0.3906
H -0.7352 -3.3676 1.0277
C 0.0179 -1.3815 0.8782
H 0.8818 1.8234 -0.0989
C 1.5728 -0.5885 -0.9841
C 0.3757 -0.2460 -0.0808
O 1.8698 0.8257 1.4194
C -2.5100 2.7590 1.7359
C 0.6817 1.0545 0.6630
C 0.6413 -3.4011 -0.6077
C 0.6131 -3.0224 -4.2274
H 1.9916 0.3390 -1.3809
C -0.4268 -2.6900 0.2300
N 1.0131 -1.7870 -4.5095
N 0.4920 -3.5723 -3.0184
H 2.0773 1.6301 1.8993
H -0.4858 -0.0427 -0.7260
H 2.3559 -1.0390 -0.3703
H -2.3099 0.8588 0.6476
H 0.3578 -3.6533 -5.0683
H -1.5882 2.2582 -0.1495
C -1.4275 3.7700 2.1240
C -1.7685 1.7881 0.8230
C 1.2336 -1.4812 -2.1392
C 0.8036 -2.8022 -1.9711
H 0.3762 -4.4470 -0.7467
H -1.6370 4.2687 3.0682
H -0.5921 0.8631 2.3618
H -1.3629 4.5437 1.3586
H -0.7895 -1.0485 1.5331
C 1.3195 -1.0336 -3.4494
H -2.8617 2.2248 2.6210
H 0.8805 -1.5716 1.5219
H 0.6625 3.4633 1.5820
C -0.1127 2.9577 2.1638
H -3.3741 3.2233 1.2634
H 1.6529 -0.0227 -3.6574
C -0.4379 1.5752 1.5480
H 1.5962 -3.3650 -0.0748

Structure: O[C@H](C1CCCC1)[C@@H]1CCCc2ncncc2C1

37
C15H20OS
H -2.6738 1.9846 -2.7506
H 0.6928 1.7152 1.9460
H 2.4911 3.5973 0.9123
H 0.7849 0.7142 -0.8432
H -1.8295 -3.7770 1.5136
C 0.5265 -0.6205 0.7773
H 3.1815 -0.1017 0.8275
H 1.9102 -0.9649 2.1088
H 4.3459 1.8831 -0.0066
H 2.9993 2.2536 -1.0841
H 2.9638 -0.2185 -0.9171
C -2.6788 -0.1378 -3.1083
H 2.9646 2.2695 1.9603
H -1.2134 0.4527 1.3844
C -1.2527 -2.9843 1.0414
C 2.4964 2.5127 1.0047
C 2.7326 0.3894 -0.0433
C -1.5926 -0.3656 -0.5341
S -1.5560 -3.1565 -0.7455
H 0.7605 -1.5001 0.1632
H -1.3435 -1.6005 2.6487
C -2.4411 1.0074 -2.3528
C 3.2648 1.8163 -0.1188
C -0.9978 -0.4725 0.8443
C -2.4030 -1.3870 -2.5765
H -2.6133 -2.2807 -3.1492
C 1.0827 1.9020 0.9465
H -3.0942 -0.0594 -4.1030
C -1.9114 0.8808 -1.0770
H 0.3896 2.5773 0.4448
C -1.6476 -1.6318 1.6038
C -1.8591 -1.5106 -1.2928
C 1.2218 0.5823 0.1489
O 0.9583 -0.8464 2.1184
H -1.7300 1.7650 -0.4783
H -0.1982 -3.1751 1.2268
H -2.7314 -1.5124 1.5597

Structure: O[C@H](C1CCCC1)[C@@H]1CCSc2ccccc21

48
C17H29NO
C 3.7715 -2.7144 1.6825
H -1.9801 1.6581 0.8545
H -4.0216 0.7057 -0.5560
C 1.8406 -0.4502 0.1356
C 0.6909 1.7736 0.5246
H 2.5676 0.0768 -0.5032
H 2.8744 -3.2399 1.3929
H 0.6466 1.7860 1.6160
H -0.1884 -0.1870 0.7167
H 4.7013 -1.9667 3.5641
H -3.7250 -1.3883 -2.1004
H -5.1574 0.5064 -2.7513
H 1.6933 2.1220 0.2565
H 0.3907 0.8117 -1.9396
C 3.7978 -1.9455 2.9727
H -1.3608 -1.5121 -2.7918
C -1.8568 -0.5427 -2.7332
H 2.5561 0.5076 1.8911
C 0.5177 0.3238 0.0571
C 1.5184 -1.2645 2.5529
H 2.5848 -0.9344 4.4131
H -1.4727 0.0640 -3.5608
H -3.6118 -1.1461 -3.8339
H -4.1630 2.2848 -1.3087
C -3.6755 1.3119 -1.4006
H 4.6925 -3.1916 1.3830
C 2.4706 -1.7237 3.6671
C 2.4110 -0.5205 1.5454
H -0.0634 3.0420 -1.0499
N -0.0142 0.1424 -1.2946
H 2.1031 -2.6122 4.1818
H -3.8035 1.2957 -3.5415
O 1.6435 -1.7598 -0.3580
H -2.4480 3.1294 0.0328
H 4.6305 -0.6973 1.2793
C -2.1609 1.4908 -1.2942
C 3.7572 -1.2122 1.6542
C -3.3670 -0.6980 -2.8701
H 1.0614 -2.1209 2.0592
H -0.2616 3.6800 0.5581
C -1.4714 0.1272 -1.4185
H -1.8377 2.0926 -2.1561
C -4.0757 0.6406 -2.7083
C -1.7808 2.2669 -0.0343
C -0.3335 2.7624 -0.0279
H 1.0299 -1.6311 -1.0959
H -1.8337 -0.5053 -0.5988
H 0.7131 -0.6379 2.9361

Structure: O[C@H]([C@H]1CC[C@H]2C[C@H]21)[C@H]1CCC[C@@H]2CCCC[C@H]2N1